Geometry (computed, gas phase, Å, at the energy minimum)

19
C7H7NO4
C 0.63 0.47 0.04
O -0.03 1.63 0.13
H 0.01 -1.63 -0.12
H -4.01 0.99 -0.80
C 2.81 -0.41 -0.02
O 1.96 0.67 0.05
C -4.03 0.27 0.02
O 2.43 -1.54 -0.09
C -0.21 -0.59 -0.04
O -2.87 -1.82 -0.14
C -2.82 -0.61 -0.05
H 4.39 0.75 -0.83
H -4.92 -0.34 -0.03
C -1.48 0.05 0.01
C 4.23 0.07 -0.00
H -4.01 0.86 0.94
N -1.39 1.36 0.10
H 4.89 -0.79 -0.08
H 4.41 0.61 0.92
SMILES: CC(=O)Oc1cc(C(C)=O)no1

18
C6H6N2O4
H -2.52 2.96 1.51
C -1.35 0.92 0.58
C -0.69 -0.22 0.06
C 3.26 -1.87 -1.28
O 1.77 -0.26 -0.45
H 3.32 -2.90 -1.62
N -3.19 2.22 1.39
C -2.80 1.02 0.91
H 3.91 -1.71 -0.43
H 3.58 -1.19 -2.07
O 0.91 -2.29 -0.96
C 1.85 -1.56 -0.90
O -3.55 0.07 0.74
H -1.10 -1.18 -0.18
H -4.15 2.35 1.63
O 0.70 1.50 0.36
N -0.55 1.94 0.76
C 0.59 0.23 -0.05
SMILES: CC(=O)Oc1cc(C(N)=O)no1

19
C6H8N2O3
O -1.72 1.43 1.19
H 0.47 -1.60 -3.46
N 0.68 -0.62 -3.59
H 2.59 -0.73 -2.78
N 1.85 -1.31 -0.46
O 1.23 -1.27 0.79
H -0.19 -0.12 -3.46
H -2.40 -0.35 3.59
H 1.88 0.87 -2.78
H -2.66 1.41 3.59
C -1.37 0.70 2.07
C 0.29 -0.32 0.75
C 0.24 0.29 -0.46
C -1.93 0.62 3.45
C 1.67 -0.19 -2.61
H -1.13 0.70 4.18
H -0.41 1.08 -0.77
C 1.26 -0.39 -1.18
O -0.35 -0.22 1.93
SMILES: CC(=O)Oc1cc(CN)no1

19
C6H8N2O3
C 3.96 0.49 -0.56
H -2.74 -0.02 1.92
H -4.00 -0.04 -0.72
H 4.08 0.34 -1.63
H 0.01 0.44 1.48
H 4.49 1.37 -0.23
O -1.50 -1.20 -0.90
C 2.51 0.62 -0.23
N -3.84 0.36 0.20
H -3.47 1.29 0.05
N -0.20 -1.19 -1.39
C -2.87 -0.45 0.93
C -1.53 -0.56 0.29
C 0.49 -0.55 -0.49
O 1.99 1.53 0.36
H 4.37 -0.39 -0.06
H -3.29 -1.44 1.07
C -0.29 -0.12 0.62
O 1.83 -0.47 -0.70
SMILES: CC(=O)Oc1cc(CN)on1

22
C7H10N2O3
H 3.79 2.94 1.20
C -1.65 -2.52 -1.90
H -2.85 -2.71 0.43
C -0.38 -0.87 -0.73
H -1.98 -1.43 1.27
H -2.20 -3.43 -1.69
C 2.81 3.29 1.54
N -1.26 -1.92 -0.63
O 1.11 1.74 2.25
N 0.22 -0.59 -1.87
H -0.76 -2.76 -2.47
H 2.53 4.13 0.91
H -0.24 -0.00 1.37
C -2.36 -1.75 0.30
H -3.10 -1.02 -0.05
C 0.05 -0.02 0.34
C 1.81 2.20 1.39
H -2.27 -1.85 -2.50
O 1.79 1.77 0.09
C 0.97 0.76 -0.28
H 2.86 3.60 2.58
O 1.11 0.47 -1.56
SMILES: CC(=O)Oc1cc(N(C)C)no1